## Deprotonation enthalpies of CS(=O)(=O)C(=O)CCC(=O)[SiH3] (computed, gas phase, 298.15 K, ±0.5 kcal/mol)

ion formed,atom,deprotonation enthalpy (kcal/mol)
[CH2-]S(=O)(=O)C(=O)CCC(=O)[SiH3],C,351.1